**Effects of one substituent, computed (isolated molecules, 298.15 K, machine-learned potential, ±2 kJ/mol)**

Bond dissociation enthalpy

| substituent | molecule | product | bond dissociation enthalpy (kJ/mol) |
| --- | --- | --- | --- |
| vinyl | C=CCOC(=O)C(O)[N+](=O)[O-] | [CH2]C=C + [O]C(=O)C(O)[N+](=O)[O-] | 333 |
| carboxy | O=C(O)COC(=O)C(O)[N+](=O)[O-] | [CH2]C(=O)O + [O]C(=O)C(O)[N+](=O)[O-] | 365 |
| H | COC(=O)C(O)[N+](=O)[O-] | [CH3] + [O]C(=O)C(O)[N+](=O)[O-] | 389 |
| acetoxy | CC(=O)OCOC(=O)C(O)[N+](=O)[O-] | [CH2]OC(C)=O + [O]C(=O)C(O)[N+](=O)[O-] | 397 |
| isopropyl | CC(C)COC(=O)C(O)[N+](=O)[O-] | [CH2]C(C)C + [O]C(=O)C(O)[N+](=O)[O-] | 404 |

Deprotonation enthalpy

| substituent | molecule | product | deprotonation enthalpy (kJ/mol) |
| --- | --- | --- | --- |
| nitro | COC(=O)CNS(=O)(=O)c1cccc([N+](=O)[O-])c1 | COC(=O)C[N-]S(=O)(=O)c1cccc([N+](=O)[O-])c1 | 1390 |
| acetyl | COC(=O)CNS(=O)(=O)c1cccc(C(C)=O)c1 | COC(=O)C[N-]S(=O)(=O)c1cccc(C(C)=O)c1 | 1404 |
| fluoro | COC(=O)CNS(=O)(=O)c1cccc(F)c1 | COC(=O)C[N-]S(=O)(=O)c1cccc(F)c1 | 1411 |
| hydroxy | COC(=O)CNS(=O)(=O)c1cccc(O)c1 | COC(=O)C[N-]S(=O)(=O)c1cccc(O)c1 | 1417 |
| ethyl | CCc1cccc(S(=O)(=O)NCC(=O)OC)c1 | CCc1cccc(S(=O)(=O)[N-]CC(=O)OC)c1 | 1427 |

Proton affinity

| substituent | molecule | product | proton affinity (kJ/mol) |
| --- | --- | --- | --- |
| hydroxy | CC(C)C(N)C(=O)OCO | CC(C)C(N)C(=[OH+])OCO | 881 |
| mercapto | CC(C)C(N)C(=O)OCS | CC(C)C(N)C(=[OH+])OCS | 884 |
| methoxycarbonyl | COC(=O)COC(=O)C(N)C(C)C | COC(=O)COC(=[OH+])C(N)C(C)C | 898 |
| acetamido | CC(=O)NCOC(=O)C(N)C(C)C | CC(=O)NCOC(=[OH+])C(N)C(C)C | 905 |
| benzyl | CC(C)C(N)C(=O)OCCc1ccccc1 | CC(C)C(N)C(=[OH+])OCCc1ccccc1 | 910 |